# Computed conformers (isolated molecules, atoms numbered as in the SMILES, hydrogens last, ±0.1 kcal/mol)

## CC(C)c1cc([C@H](CO)C(N)=O)ccn1

conformer: shape | relative energy (kcal/mol)
- 1: C1-C2-C4-C5 -117°; C5-C6-C7-C8 -111°; C6-C7-C8-O9 172°; C7-C8-O9-H27 63°; C6-C7-C10-N11 -49°; hydrogen bond O9-H···O12 2.04 Å | 0.00
- 2: C1-C2-C4-C5 -60°; C5-C6-C7-C8 -110°; C6-C7-C8-O9 174°; C7-C8-O9-H27 65°; C6-C7-C10-N11 -54°; hydrogen bond O9-H···O12 2.06 Å | 0.77
- 3: C1-C2-C4-C5 -62°; C5-C6-C7-C8 -119°; C6-C7-C8-O9 -71°; C7-C8-O9-H27 -69°; C6-C7-C10-N11 -44°; hydrogen bond O9-H···O12 2.10 Å | 1.43
- 4: C1-C2-C4-C5 119°; C5-C6-C7-C8 -81°; C6-C7-C8-O9 -59°; C7-C8-O9-H27 62°; C6-C7-C10-N11 94°; hydrogen bond N11-H···O9 2.03 Å | 2.11

## CC(C)(CN)[C@H]1CCC[C@@](F)(C(=O)Nc2ccccn2)CC1

- 1: C1-C2-C4-N5 62°; C2-C4-N5-H31 81°; C1-C2-C6-C7 -74°; C9-C10-C12-O13 84°; C10-C12-N14-C15 179° | 0.00
- 2: C1-C2-C4-N5 62°; C2-C4-N5-H31 -167°; C1-C2-C6-C7 -174°; C9-C10-C12-O13 62°; C10-C12-N14-C15 179° | 0.20
- 3: C1-C2-C4-N5 159°; C2-C4-N5-H31 -59°; C1-C2-C6-C7 46°; C9-C10-C12-O13 62°; C10-C12-N14-C15 -179° | 0.60
- 4: C1-C2-C4-N5 178°; C2-C4-N5-H31 -80°; C1-C2-C6-C7 42°; C9-C10-C12-O13 64°; C10-C12-N14-C15 179° | 1.28
- 5: C1-C2-C4-N5 -64°; C2-C4-N5-H31 59°; C1-C2-C6-C7 170°; C9-C10-C12-O13 68°; C10-C12-N14-C15 179° | 2.06

## CC(=O)[C@H]1C[C@H](CN)C(=O)O1

- 1: C1-C2-C4-C5 -142°; C5-C6-C7-N8 -62°; C6-C7-N8-H21 164° | 0.00
- 2: C1-C2-C4-C5 -128°; C5-C6-C7-N8 172°; C6-C7-N8-H21 65° | 0.70
- 3: C1-C2-C4-C5 -146°; C5-C6-C7-N8 -57°; C6-C7-N8-H21 162° | 0.97
- 4: C1-C2-C4-C5 -136°; C5-C6-C7-N8 177°; C6-C7-N8-H21 54° | 1.21
- 5: C1-C2-C4-C5 -128°; C5-C6-C7-N8 68°; C6-C7-N8-H21 171° | 1.74

## CC(=O)[C@H]1C[C@@H](CN)C(=O)O1

- 1: C1-C2-C4-C5 -90°; C5-C6-C7-N8 63°; C6-C7-N8-H21 -162° | 0.00
- 2: C1-C2-C4-C5 -139°; C5-C6-C7-N8 63°; C6-C7-N8-H21 -150° | 0.94
- 3: C1-C2-C4-C5 -96°; C5-C6-C7-N8 -171°; C6-C7-N8-H21 -64° | 1.24
- 4: C1-C2-C4-C5 -97°; C5-C6-C7-N8 62°; C6-C7-N8-H21 61° | 1.93